Enthalpies of isomers (calculated, gas phase, 298.15 K)

C16H33N3O3 (±0.014 eV):

| isomer | ΔH relative to the lowest isomer listed (eV) |
| --- | --- |
| COC(=O)C[C@]1(NCC(C)C)CCCC[C@@H]1[C@@](C)(CO)NN | 0.000 |
| COC(=O)C[C@]1(NCC(C)C)CCCC[C@H]1[C@@](C)(CO)NN | 0.126 |
| COC(=O)C[C@]1(NCC(C)C)CCCC[C@H]1[C@](C)(CO)NN | 0.129 |
| COC(=O)C[C@]1(NCC(C)C)CCCC[C@@H]1[C@](C)(CO)NN | 0.219 |

C10H15F3O (±0.01 eV):

| isomer | ΔH relative to the lowest isomer listed (eV) |
| --- | --- |
| CC(C)[C@H]1CCC(=O)[C@@H](C(F)(F)F)C1 | 0.000 |
| CC(C)[C@H]1CCC(=O)[C@H](C(F)(F)F)C1 | 0.027 |

C13H14F2O2 (±0.012 eV):

| isomer | ΔH relative to the lowest isomer listed (eV) |
| --- | --- |
| COc1ccc([C@H]2CC[C@H](C(F)F)C2=O)cc1 | 0.000 |
| COc1ccc([C@H]2CC[C@@H](C(F)F)C2=O)cc1 | 0.002 |

C6H5NO2 (±0.018 eV):

| isomer | ΔH relative to the lowest isomer listed (eV) |
| --- | --- |
| N#Cc1ccc(CO)o1 | 0.000 |
| N#CC=C=CCC(=O)O | 0.206 |
| N#CCC=C=CC(=O)O | 0.209 |
| N#CCC#CCC(=O)O | 0.338 |
| N#CCC1=C[C@H]1C(=O)O | 0.897 |
| CC(=O)OC#CCC#N | 1.204 |
| C#Cc1coc(OC)n1 | 1.335 |
| CC#CC=C=C[N+](=O)[O-] | 4.867 |

C5H10O3Si (±0.008 eV):

| isomer | ΔH relative to the lowest isomer listed (eV) |
| --- | --- |
| COCOC(=O)/C=C\[SiH3] | 0.000 |
| COCOC(=O)/C=C/[SiH3] | 0.048 |

C10H17BrN2 (±0.01 eV):

| isomer | ΔH relative to the lowest isomer listed (eV) |
| --- | --- |
| C#C[C@H]1[C@H](N(C)CC)[C@@]1(Br)CCN | 0.000 |
| C#C[C@H]1[C@H](N(C)CC)[C@]1(Br)CCN | 0.010 |
| C#C[C@H]1[C@@H](N(C)CC)[C@@]1(Br)CCN | 0.027 |
| C#C[C@H]1[C@@H](N(C)CC)[C@]1(Br)CCN | 0.039 |